## Geometry, computed (gas phase, Å, at the energy minimum)

29
C14H13NO
N 0.9654 1.3089 -1.0154
H -0.9574 -4.9434 -1.1317
H -1.7873 -2.7672 -1.9697
C -0.3378 1.9045 0.9096
C 0.9787 -4.1619 -0.6125
H -1.9291 2.0104 3.9068
H -0.3750 0.5908 2.6031
H -2.7692 4.1254 2.9389
C -1.6185 2.3158 2.9180
O 2.2127 -0.7829 -1.0018
H -2.0530 4.8192 0.6757
H -0.3556 -0.7767 -1.9146
H 2.8118 -3.0992 -0.2102
C -1.6859 3.8941 1.0968
C -0.7442 1.5190 2.1861
C -0.7801 -2.8536 -1.5872
C 0.5803 1.0328 0.1648
H 1.4486 0.1697 -2.6599
C 1.3303 -1.8262 -1.0714
H 1.3527 -5.1055 -0.2413
C 1.8016 -3.0468 -0.5895
H 2.8113 0.9368 -1.8289
C 1.8702 0.4105 -1.6821
H -0.4924 3.3870 -0.6241
C 0.0336 -1.7220 -1.5669
C -0.8147 3.1007 0.3666
C -0.3180 -4.0731 -1.1142
C -2.0896 3.5037 2.3735
H 0.9104 0.1293 0.6814
SMILES: C(=N\COc1ccccc1)/c1ccccc1

25
C12H11NO
H 0.4587 -2.2835 -1.8708
C -0.4995 1.7274 -1.3516
H -2.1112 0.4433 -2.0205
C 1.5865 -2.7930 1.9686
H 1.1143 -2.0835 3.9392
C -1.7841 1.3819 -1.6110
H 2.1555 -3.6412 2.3215
C 0.7986 1.0104 -1.4823
C 0.1051 -0.6204 1.0519
N 0.5864 -0.2999 -2.0750
C 1.0011 -1.9177 2.8774
H -0.2203 -0.1694 3.1191
H 1.2951 0.9719 -0.5075
C 0.5661 -1.3394 -1.3375
H -1.8427 4.4511 -0.4145
H 1.8659 -3.2733 -0.1035
H -0.5053 0.2005 0.7031
C 0.7032 -1.4855 0.1316
C 0.2544 -0.8391 2.4163
H -3.6528 2.6117 -1.3110
O -0.4389 2.9919 -0.8500
C -1.7208 3.4539 -0.7934
H 1.4429 1.5707 -2.1615
C 1.4259 -2.5837 0.6055
C -2.5841 2.5150 -1.2441
SMILES: C(=N/Cc1ccco1)/c1ccccc1